# Computed heats of reaction (isolated molecules, 298.15 K, from a machine-learned potential, ±4 kJ/mol)

reaction                                                                                           ΔH (kJ/mol)  Gibbs energy of reaction (kJ/mol)
C=CC=C(C(=O)c1ccc(N)cc1)S(C)=O + Cl = C=CCC(Cl)(C(=O)c1ccc(N)cc1)S(C)=O                            -22.2        24.5
C=CC=C(C(=O)c1ccc(N)cc1)S(C)=O + ClCl = C=CC=C(C(=O)c1ccc(N)c(Cl)c1)S(C)=O + Cl                    -125.2       -121.5
C=CC=C(C(=O)c1ccc(N)cc1)S(C)=O + C = C=CC=C(C)S(C)=O + Nc1ccc(C=O)cc1                              28.9         15.5
C=CC=C(C(=O)c1ccc(N)cc1)S(C)=O + BrBr = CS(=O)C(=CC(Br)CBr)C(=O)c1ccc(N)cc1                        -96.5        -46.3
C=CC=C(C(=O)c1ccc(N)cc1)S(C)=O + Cl = C=CC(Cl)C(C(=O)c1ccc(N)cc1)S(C)=O                            -24.1        21.7
C=CC=C(C(=O)c1ccc(N)cc1)S(C)=O + O[N+](=O)[O-] = C=CC=C(C(=O)c1ccc(N)c([N+](=O)[O-])c1)S(C)=O + O  -127.0       -120.9
C=CC=C(C(=O)c1ccc(N)cc1)S(C)=O + [H][H] = C=CCC(C(=O)c1ccc(N)cc1)S(C)=O                            -101.8       -66.6
C=CC=C(C(=O)c1ccc(N)cc1)S(C)=O + C=CC=C = C=CC1CC=CCC1(C(=O)c1ccc(N)cc1)S(C)=O                     -132.2       -65.0